Calculated isomers (isolated molecules, 298.15 K):

C11H10F2N2O3 (±1.2 kJ/mol)

{"isomer": "C#Cc1ccc(N(/C=N\\O)OC(F)F)cc1CO", "delta_h_relative_to_the_lowest_isomer_listed_kj_per_mol": 0.0}
{"isomer": "C#Cc1ccc(N(/C=N/O)OC(F)F)cc1CO", "delta_h_relative_to_the_lowest_isomer_listed_kj_per_mol": 2.3}

C9H5ClFN (±2 kJ/mol)

{"isomer": "Fc1ccc2ccc(Cl)cc2n1", "delta_h_relative_to_the_lowest_isomer_listed_kj_per_mol": 0.0}
{"isomer": "Fc1ccc2ccc(Cl)nc2c1", "delta_h_relative_to_the_lowest_isomer_listed_kj_per_mol": 16.2}
{"isomer": "Fc1nccc2cccc(Cl)c12", "delta_h_relative_to_the_lowest_isomer_listed_kj_per_mol": 26.7}

C15H14O2 (±3 kJ/mol)

{"isomer": "CC(=O)Oc1cccc(-c2ccc(C)cc2)c1", "delta_h_relative_to_the_lowest_isomer_listed_kj_per_mol": 0.0}
{"isomer": "COC(=O)c1cccc(Cc2ccccc2)c1", "delta_h_relative_to_the_lowest_isomer_listed_kj_per_mol": 16.5}
{"isomer": "O=CCOc1cccc(Cc2ccccc2)c1", "delta_h_relative_to_the_lowest_isomer_listed_kj_per_mol": 121.0}
{"isomer": "Cc1ccc([C@H](C=O)/C=C/c2ccco2)cc1", "delta_h_relative_to_the_lowest_isomer_listed_kj_per_mol": 176.6}

C7H12N2O2S (±0.9 kJ/mol)

{"isomer": "CC(=O)[C@]1(/C=N/O)CNCSC1", "delta_h_relative_to_the_lowest_isomer_listed_kj_per_mol": 0.0}
{"isomer": "CC(=O)[C@]1(/C=N\\O)CNCSC1", "delta_h_relative_to_the_lowest_isomer_listed_kj_per_mol": 8.5}

C10H7BrN2 (±2 kJ/mol)

{"isomer": "Brc1cnc(-c2ccccc2)nc1", "delta_h_relative_to_the_lowest_isomer_listed_kj_per_mol": 0.0}
{"isomer": "Brc1cnc(-c2ccccc2)cn1", "delta_h_relative_to_the_lowest_isomer_listed_kj_per_mol": 18.6}

C8H17N3O6S2 (±1.2 kJ/mol)

{"isomer": "N[C@H]1[C@H]2O[C@H](S(=O)(=O)NCO)C[C@H]2C[C@@H]1S(N)(=O)=O", "delta_h_relative_to_the_lowest_isomer_listed_kj_per_mol": 0.0}
{"isomer": "N[C@H]1[C@H]2O[C@@H](S(=O)(=O)NCO)C[C@H]2C[C@@H]1S(N)(=O)=O", "delta_h_relative_to_the_lowest_isomer_listed_kj_per_mol": 17.0}
{"isomer": "N[C@H]1[C@H]2O[C@@H](S(=O)(=O)NCO)C[C@H]2C[C@H]1S(N)(=O)=O", "delta_h_relative_to_the_lowest_isomer_listed_kj_per_mol": 19.2}
{"isomer": "N[C@H]1[C@H]2O[C@H](S(=O)(=O)NCO)C[C@@H]2C[C@@H]1S(N)(=O)=O", "delta_h_relative_to_the_lowest_isomer_listed_kj_per_mol": 59.0}

C14H19NO (±1.1 kJ/mol)

{"isomer": "C=C[C@H](O/C=C/N(C)C)c1ccc(C)cc1", "delta_h_relative_to_the_lowest_isomer_listed_kj_per_mol": 0.0}
{"isomer": "C=C[C@H](O/C=C\\N(C)C)c1ccc(C)cc1", "delta_h_relative_to_the_lowest_isomer_listed_kj_per_mol": 3.3}

C9H14O3 (±0.9 kJ/mol)

{"isomer": "CC(=O)O[C@H]1CCC(=O)[C@H](C)C1", "delta_h_relative_to_the_lowest_isomer_listed_kj_per_mol": 0.0}
{"isomer": "CC(=O)O[C@H]1CCC(=O)[C@@H](C)C1", "delta_h_relative_to_the_lowest_isomer_listed_kj_per_mol": 1.1}